Conformers (computed, gas phase, atoms numbered as in the SMILES, hydrogens last, ±0.4 kJ/mol)

C#CC/C(=N/CC(=O)O)OC:

conformer  shape                                                                                                                      energy above the lowest (kJ/mol)
1          C2-C3-C4-N5 109°; C4-N5-C6-C7 -180°; N5-C6-C7-O8 179°; C6-C7-O9-H17 0°; C3-C4-O10-C11 -9°; hydrogen bond O9-H···N5 1.91 Å  0.0
2          C2-C3-C4-N5 121°; C4-N5-C6-C7 -69°; N5-C6-C7-O8 9°; C6-C7-O9-H17 -180°; C3-C4-O10-C11 -31°                                 4.7
3          C2-C3-C4-N5 108°; C4-N5-C6-C7 72°; N5-C6-C7-O8 -4°; C6-C7-O9-H17 -180°; C3-C4-O10-C11 4°                                   10.1

C#CC/C(=N\CC(=O)O)OC:

conformer  shape                                                                                                                         energy above the lowest (kJ/mol)
1          C2-C3-C4-N5 72°; C4-N5-C6-C7 176°; N5-C6-C7-O8 -178°; C6-C7-O9-H17 -1°; C3-C4-O10-C11 178°; hydrogen bond O9-H···N5 1.91 Å    0.0
2          C2-C3-C4-N5 72°; C4-N5-C6-C7 82°; N5-C6-C7-O8 -26°; C6-C7-O9-H17 177°; C3-C4-O10-C11 180°                                     3.1
3          C2-C3-C4-N5 180°; C4-N5-C6-C7 179°; N5-C6-C7-O8 -179°; C6-C7-O9-H17 -1°; C3-C4-O10-C11 -180°; hydrogen bond O9-H···N5 1.90 Å  6.0

C#CC/C(=N/CC)OC:

conformer  shape                                                 energy above the lowest (kJ/mol)
1          C2-C3-C4-N5 110°; C4-N5-C6-C7 179°; C3-C4-O8-C9 -13°  0.0
2          C2-C3-C4-N5 112°; C4-N5-C6-C7 85°; C3-C4-O8-C9 -18°   0.2
3          C2-C3-C4-N5 -111°; C4-N5-C6-C7 86°; C3-C4-O8-C9 13°   1.2